Bonds broken and formed, computed (isolated molecules, 298.15 K, bond dissociation enthalpies in kJ/mol, from a machine-learned potential, ±2 kJ/mol)

CP(C)C(=O)C=CCO + Br → O=C(Br)C=CCO + CPC; broken C-P in CP(C)C(=O)C=CCO 267.1, Br-H in Br 364.7; formed C-Br in O=C(Br)C=CCO 289.0, P-H in CPC 335.3; ΔH 631.8 - 624.3 = 7.5 kJ/mol